A relaxed molecule: calculated positions (Å); atoms in the order of the SMILES, hydrogens last

{"atoms": ["C", "C", "C", "C", "C", "O", "C", "C", "O", "O", "H", "H", "H", "H", "H", "H", "H", "H"],
 "positions": [[-0.711, -3.66, 1.694], [-0.31, -2.524, 1.703], [0.175, -1.147, 1.683], [0.215, -0.586, 0.267], [0.741, 0.826, 0.227], [1.141, 1.402, 1.211], [0.767, 1.511, -1.128], [-0.614, 1.91, -1.578], [-1.641, 1.659, -1.006], [-0.565, 2.603, -2.731], [-1.064, -4.661, 1.699], [1.17, -1.1, 2.125], [-0.467, -0.52, 2.303], [0.847, -1.205, -0.376], [-0.779, -0.589, -0.183], [1.19, 0.855, -1.892], [1.386, 2.403, -1.067], [-1.479, 2.827, -2.953]]}

Bonds of each atom but hydrogen, with their lengths:
C1: C2 1.205, H11 1.061
C2: C1 1.205, C3 1.460
C3: C2 1.460, C4 1.524, H12 1.090, H13 1.091
C4: C3 1.524, C5 1.507, H14 1.094, H15 1.091
C5: C4 1.507, O6 1.208, C7 1.519
O6: C5 1.208
C7: C5 1.519, C8 1.506, H16 1.092, H17 1.087
C8: C7 1.506, O9 1.202, O10 1.346
O9: C8 1.202
O10: C8 1.346, H18 0.967

Double bonds: C5=O6, C8=O9
Triple bond: C1#C2

SMILES: C#CCCC(=O)CC(=O)O